**Computed conformers of C=CO[C@H](/C=C\C#CC)CF (gas phase, atoms numbered as in the SMILES, hydrogens last, machine-learned potential, ±0.4 kJ/mol)**

{"conformer": "1", "shape": "C1-C2-O3-C4 2°; C2-O3-C4-C5 -77°; O3-C4-C5-C6 141°; O3-C4-C10-F11 -66°", "relative_energy_kj_per_mol": 0.0}
{"conformer": "2", "shape": "C1-C2-O3-C4 -1°; C2-O3-C4-C5 -77°; O3-C4-C5-C6 133°; O3-C4-C10-F11 -177°", "relative_energy_kj_per_mol": 2.8}
{"conformer": "3", "shape": "C1-C2-O3-C4 1°; C2-O3-C4-C5 -158°; O3-C4-C5-C6 146°; O3-C4-C10-F11 67°", "relative_energy_kj_per_mol": 7.2}
{"conformer": "4", "shape": "C1-C2-O3-C4 1°; C2-O3-C4-C5 -159°; O3-C4-C5-C6 148°; O3-C4-C10-F11 67°", "relative_energy_kj_per_mol": 7.2}
{"conformer": "5", "shape": "C1-C2-O3-C4 180°; C2-O3-C4-C5 -72°; O3-C4-C5-C6 129°; O3-C4-C10-F11 -66°", "relative_energy_kj_per_mol": 7.7}